Conformers, calculated (gas phase, atoms numbered as in the SMILES, hydrogens last, ±0.4 kJ/mol)

**C=C[C@H](OC(=O)CC#N)[S@](C)=O**

conformer	shape	energy above the lowest (kJ/mol)
1	C1-C2-C3-O4 -2°; C2-C3-O4-C5 145°; C3-O4-C5-O6 -6°; O4-C5-C7-C8 -41°; C2-C3-S10-C11 60°	0.00
2	C1-C2-C3-O4 -138°; C2-C3-O4-C5 154°; C3-O4-C5-O6 -18°; O4-C5-C7-C8 37°; C2-C3-S10-C11 -93°	0.26
3	C1-C2-C3-O4 -1°; C2-C3-O4-C5 141°; C3-O4-C5-O6 0°; O4-C5-C7-C8 20°; C2-C3-S10-C11 56°	0.75
4	C1-C2-C3-O4 -135°; C2-C3-O4-C5 165°; C3-O4-C5-O6 -18°; O4-C5-C7-C8 163°; C2-C3-S10-C11 -116°	0.80

**C=C[C@H](OC(=O)CC#N)[S@@](C)=O**

conformer	shape	energy above the lowest (kJ/mol)
1	C1-C2-C3-O4 0°; C2-C3-O4-C5 147°; C3-O4-C5-O6 -21°; O4-C5-C7-C8 26°; C2-C3-S10-C11 56°	0.00
2	C1-C2-C3-O4 -152°; C2-C3-O4-C5 152°; C3-O4-C5-O6 -25°; O4-C5-C7-C8 5°; C2-C3-S10-C11 53°	1.72
3	C1-C2-C3-O4 -150°; C2-C3-O4-C5 149°; C3-O4-C5-O6 -21°; O4-C5-C7-C8 160°; C2-C3-S10-C11 51°	6.59
4	C1-C2-C3-O4 -128°; C2-C3-O4-C5 159°; C3-O4-C5-O6 -3°; O4-C5-C7-C8 174°; C2-C3-S10-C11 -77°	8.08
5	C1-C2-C3-O4 -119°; C2-C3-O4-C5 93°; C3-O4-C5-O6 3°; O4-C5-C7-C8 -172°; C2-C3-S10-C11 -70°	10.95

**C=C/C=C/C=C/C=C/COC**

conformer	shape	energy above the lowest (kJ/mol)
1	C1-C2-C3-C4 180°; C3-C4-C5-C6 -180°; C5-C6-C7-C8 180°; C7-C8-C9-O10 -126°; C8-C9-O10-C11 -177°	0.00
2	C1-C2-C3-C4 -180°; C3-C4-C5-C6 -180°; C5-C6-C7-C8 180°; C7-C8-C9-O10 11°; C8-C9-O10-C11 81°	1.25
3	C1-C2-C3-C4 -180°; C3-C4-C5-C6 -179°; C5-C6-C7-C8 -179°; C7-C8-C9-O10 118°; C8-C9-O10-C11 74°	4.79
4	C1-C2-C3-C4 -27°; C3-C4-C5-C6 179°; C5-C6-C7-C8 180°; C7-C8-C9-O10 -125°; C8-C9-O10-C11 70°	11.58
5	C1-C2-C3-C4 -27°; C3-C4-C5-C6 179°; C5-C6-C7-C8 180°; C7-C8-C9-O10 -2°; C8-C9-O10-C11 180°	12.08

**C=C/C=C/C=C/C=C\COC**

conformer	shape	energy above the lowest (kJ/mol)
1	C1-C2-C3-C4 179°; C3-C4-C5-C6 179°; C5-C6-C7-C8 180°; C7-C8-C9-O10 121°; C8-C9-O10-C11 -71°	0.00
2	C1-C2-C3-C4 180°; C3-C4-C5-C6 179°; C5-C6-C7-C8 180°; C7-C8-C9-O10 -132°; C8-C9-O10-C11 -177°	1.55
3	C1-C2-C3-C4 180°; C3-C4-C5-C6 180°; C5-C6-C7-C8 -179°; C7-C8-C9-O10 35°; C8-C9-O10-C11 67°	2.96
4	C1-C2-C3-C4 -179°; C3-C4-C5-C6 -179°; C5-C6-C7-C8 180°; C7-C8-C9-O10 132°; C8-C9-O10-C11 80°	7.25
5	C1-C2-C3-C4 -180°; C3-C4-C5-C6 179°; C5-C6-C7-C8 -35°; C7-C8-C9-O10 -143°; C8-C9-O10-C11 71°	11.54